# Tautomeric equilibria (calculated, isolated molecules, 298.15 K, ±3 kJ/mol)

| tautomer A | tautomer B | ΔH (A to B) (kJ/mol) | ΔG (A to B) (kJ/mol) | B at equilibrium (%) |
| --- | --- | --- | --- | --- |
| COC(=O)c1ccc2ccc(N)nc2c1 | COC(=O)c1ccc2ccc(=N)[nH]c2c1 | 38.0 | 38.1 | <1 |
| O=CCC=CC(=O)CCc1ccccc1 | O=CC=CCC(=O)CCc1ccccc1 | -12.3 | -10.6 | 99 |
| O=CCC=CC(=O)CCc1ccccc1 | O=CCC=CC(O)=CCc1ccccc1 | 37.3 | 36.1 | <1 |
| O=CCC=CC(=O)CCc1ccccc1 | O=C(C=CC=CO)CCc1ccccc1 | 12.1 | 13.3 | <1 |
| O=CCC=CC(=O)CCc1ccccc1 | O=CC=CCC(O)=CCc1ccccc1 | 34.3 | 34.5 | <1 |
| O=[N+]([O-])c1ccnc(O)c1 | O=c1cc([N+](=O)[O-])cc[nH]1 | 4.7 | 4.1 | 16 |
| O=C(O)CSSCc1ccc([N+](=O)[O-])cc1 | O=[N+]([O-])c1ccc(CSSC=C(O)O)cc1 | 77.4 | 78.4 | <1 |
| CS(=O)(=O)c1cccc(C(=O)C(Cl)c2conn2)c1 | CS(=O)(=O)c1cccc(C(O)=C(Cl)c2conn2)c1 | 13.4 | 16.1 | <1 |
| CC(=O)OC(N)C(=O)NCC(C)C | CC(=O)OC(=N)C(O)NCC(C)C | 97.9 | 96.4 | <1 |
| CC(=O)OC(N)C(=O)NCC(C)C | C=C(O)OC(N)C(=O)NCC(C)C | 107.8 | 111.8 | <1 |
| CC(=O)OC(N)C(=O)NCC(C)C | CC(=O)OC(N)C(O)=NCC(C)C | 70.4 | 68.7 | <1 |
| CC(=O)OC(N)C(=O)NCC(C)C | CC(=O)OC(N)=C(O)NCC(C)C | 129.3 | 125.9 | <1 |